Calculated positions (Å) and forces (eV/Å, ±0.009), distorted molecules. Atoms in the order of the SMILES, hydrogens last

C#CC/C=C/[C@H](NC(C)=O)OC=C:

Energy above the relaxed shape: 6.172 eV

26
positions, forces
C 1.658 4.445 -1.011 -3.292 32.897 8.274
C 1.721 3.454 -1.237 4.021 -34.581 -9.929
C 2.067 2.033 -1.882 -1.920 2.431 3.262
C 1.250 0.981 -1.185 -2.546 1.065 2.662
C 0.287 1.199 -0.169 4.553 -1.931 -3.714
C -0.361 0.141 0.621 -5.513 1.335 -10.506
N -0.415 -1.114 -0.052 -0.860 -1.822 -4.948
C 0.058 -2.309 0.432 1.533 6.677 5.605
C 0.054 -3.449 -0.290 -1.621 -4.669 -5.050
O 0.519 -2.271 1.602 -0.414 -0.586 -1.379
O -1.757 0.608 0.572 0.598 0.623 0.754
C -2.574 0.060 1.506 -1.604 0.848 -0.563
C -2.219 -0.953 2.303 -5.264 0.035 2.722
H 1.412 5.448 -0.707 0.469 -0.492 -0.251
H 1.930 2.071 -2.934 -0.247 0.067 -0.859
H 3.084 1.789 -1.661 0.805 0.170 -0.003
H 1.564 0.006 -1.376 0.152 -1.708 -0.508
H 0.239 2.191 0.069 -0.962 2.293 1.044
H -0.062 -0.011 1.468 3.328 -1.257 9.580
H -0.842 -1.133 -1.122 1.541 0.387 3.931
H 0.999 -3.881 -0.568 0.559 -0.176 0.901
H -0.391 -3.373 -1.304 -0.123 0.468 0.461
H -0.619 -4.132 0.206 0.324 -0.683 0.283
H -3.640 0.609 1.432 2.564 -1.730 0.405
H -3.164 -1.277 3.044 2.792 0.768 -1.948
H -1.302 -1.416 2.503 1.131 -0.431 -0.226

Bond to hydrogen, length, relaxed length, force on H away from its neighbour:
C1–H14 1.077 1.061 -0.636
C3–H15 1.062 1.092 0.886
C3–H16 1.069 1.093 0.726
C4–H17 1.042 1.084 1.737
C5–H18 1.021 1.083 2.516
C6–H19 0.911 1.093 10.209
N7–H20 1.152 1.005 -4.228
C9–H21 1.076 1.088 0.329
C9–H22 1.110 1.087 -0.340
C9–H23 1.080 1.088 0.360
C12–H24 1.201 1.081 -3.091
C13–H25 1.244 1.079 -3.482
C13–H26 1.047 1.079 1.138

C#C/C=C/C(=O)OCCC:

Energy above the relaxed shape: 11.039 eV

20
positions, forces
C -3.860 1.853 3.371 9.230 -13.132 -9.799
C -2.888 0.908 2.836 -10.421 11.745 7.958
C -2.357 0.136 1.959 -2.554 -8.569 0.097
C -1.277 0.347 1.359 7.656 1.286 -5.542
C -0.493 -0.767 0.487 -4.671 -1.802 1.983
O -1.043 -1.994 0.520 4.246 6.260 -0.956
O 0.579 -0.184 -0.203 -2.892 -3.042 2.908
C 1.298 -1.270 -0.766 -6.253 3.267 -7.578
C 2.373 -0.707 -1.376 -2.007 1.387 -8.894
C 1.675 0.767 -2.590 12.993 -1.485 5.881
H -4.080 2.498 3.990 -2.138 6.173 6.065
H -2.691 -1.006 2.064 0.522 2.220 -0.743
H -0.841 1.389 1.299 -0.367 -1.385 0.152
H 0.641 -1.639 -1.714 1.014 0.031 2.607
H 1.567 -1.979 -0.219 1.243 -6.034 5.526
H 2.932 -0.162 -0.889 5.781 5.048 5.251
H 2.879 -1.198 -2.150 0.601 -1.235 -0.635
H 1.370 1.400 -2.029 -4.464 7.448 6.348
H 1.302 0.267 -3.170 -8.729 -9.009 -10.495
H 2.589 1.007 -3.062 1.213 0.829 -0.132

Bond to hydrogen, length, relaxed length, force on H away from its neighbour:
C1–H11 0.921 1.062 8.914
C3–H12 1.194 1.084 -2.334
C4–H13 1.131 1.080 -1.425
C8–H14 1.211 1.090 -2.600
C8–H15 0.935 1.089 8.166
C9–H16 0.920 1.092 9.281
C9–H17 1.047 1.091 1.339
C10–H18 0.899 1.087 10.719
C10–H19 0.852 1.091 16.257
C10–H20 1.056 1.088 1.297